# Geometry (calculated, isolated molecules, Å, at the energy minimum)

## C#C[C@H]1COC[C@H]2CN[C@H](CC[C@H]3CCc4ncnnc43)C[C@@H]21, C18H24N4O

Rotational constants (GHz): 0.593, 0.115, 0.109

47
C18H24N4O
C 1.2494 -2.2863 -5.2801
C 0.8295 -2.5888 -4.1907
C 0.3429 -2.9500 -2.8605
C 0.8117 -4.3593 -2.4271
O 1.9414 -4.2809 -1.5886
C 1.5897 -3.7529 -0.3182
C 0.6745 -2.5259 -0.4208
C 1.0295 -1.4794 0.6341
N 0.2744 -0.2415 0.5365
C 0.3452 0.3628 -0.7947
C -0.5673 1.5802 -0.8708
C -0.1550 2.7975 -0.0460
C -0.0657 2.6317 1.4691
C 0.3109 3.9537 2.1775
C -0.3012 3.8848 3.5879
C -1.4698 2.9722 3.3864
N -2.4920 2.7961 4.1917
C -3.3619 1.8695 3.7369
N -3.2716 1.1458 2.6340
N -2.2094 1.3325 1.8241
C -1.3335 2.2491 2.1853
C -0.0147 -0.6270 -1.9046
C 0.7892 -1.9150 -1.8116
H 1.6147 -2.0264 -6.2421
H -0.7513 -2.9506 -2.8904
H -0.0036 -4.8727 -1.9042
H 1.0981 -4.9535 -3.2904
H 1.1170 -4.5359 0.2855
H 2.5347 -3.4815 0.1534
H -0.3696 -2.8245 -0.2673
H 0.9001 -1.8880 1.6380
H 2.0913 -1.2325 0.5236
H -0.6995 -0.3897 0.7818
H 1.3866 0.6805 -0.9409
H -0.6143 1.8936 -1.9164
H -1.5756 1.2698 -0.5911
H 0.8219 3.1491 -0.3920
H -0.8624 3.6057 -0.2556
H 0.6694 1.8554 1.6940
H 1.3859 4.1169 2.1929
H -0.1430 4.7835 1.6312
H 0.3855 3.4193 4.2988
H -0.5934 4.8497 3.9954
H -4.2374 1.6831 4.3422
H 0.1361 -0.1662 -2.8841
H -1.0824 -0.8626 -1.8176
H 1.8452 -1.6911 -1.9941

## C#C[C@H]1COC[C@H]2CN[C@H](CC[C@@H]3CCc4ncnnc43)C[C@H]21, C18H24N4O

Rotational constants (GHz): 0.709, 0.095, 0.093

47
C18H24N4O
C -2.3974 0.5965 2.8915
C -1.8062 -0.4404 3.0641
C -1.1256 -1.6941 3.3978
C -2.1360 -2.6877 3.9814
O -3.0072 -3.1787 2.9901
C -2.2971 -3.9539 2.0404
C -1.2530 -3.1463 1.2854
C -1.8573 -2.2078 0.2523
N -0.7732 -1.5427 -0.4702
C 0.0027 -0.6572 0.3970
C 1.0910 0.0426 -0.4033
C 0.5616 1.0111 -1.4521
C 1.6798 1.7207 -2.2007
C 2.5748 2.6333 -1.3306
C 3.0958 3.7412 -2.2678
C 2.0079 3.8318 -3.2930
N 1.7768 4.8073 -4.1418
C 0.7050 4.5683 -4.9278
N -0.0870 3.5074 -4.9243
N 0.1699 2.5136 -4.0511
C 1.2022 2.6816 -3.2536
C 0.6349 -1.4933 1.5069
C -0.3417 -2.3943 2.2642
H -2.9147 1.5066 2.7138
H -0.4019 -1.4561 4.1839
H -2.7540 -2.2095 4.7373
H -1.5864 -3.5204 4.4406
H -3.0438 -4.3602 1.3594
H -1.8078 -4.7910 2.5563
H -0.6231 -3.8515 0.7334
H -2.4369 -2.7909 -0.4651
H -2.5388 -1.5010 0.7402
H -1.1670 -1.0055 -1.2310
H -0.6371 0.1096 0.8522
H 1.7282 0.5860 0.3003
H 1.7127 -0.7187 -0.8841
H -0.0576 0.4930 -2.1861
H -0.0753 1.7624 -0.9742
H 2.3054 0.9671 -2.6935
H 1.9531 3.0833 -0.5527
H 3.3781 2.0888 -0.8408
H 3.2789 4.6916 -1.7722
H 4.0237 3.4394 -2.7597
H 0.4498 5.3318 -5.6485
H 1.1520 -0.8309 2.2066
H 1.3907 -2.1316 1.0399
H 0.2513 -3.1514 2.7892

## c1cc2cnncc2c2c1NCC2, C10H9N3

Rotational constants (GHz): 1.838, 0.648, 0.483

22
C10H9N3
C -1.2077 0.6007 -1.5633
C -0.4713 -0.4058 -2.1431
C 0.5313 -1.0739 -1.4065
C 1.3368 -2.1115 -1.9370
N 2.2776 -2.7431 -1.2806
N 2.5256 -2.3958 0.0197
C 1.8205 -1.4467 0.5795
C 0.7836 -0.7190 -0.0666
C 0.0180 0.2934 0.5234
C -0.9489 0.9417 -0.2208
N -1.5410 1.9655 0.5136
C -1.2480 1.6987 1.9318
C 0.0831 0.9292 1.8872
H -1.9696 1.1233 -2.1252
H -0.6521 -0.6924 -3.1703
H 1.1937 -2.4330 -2.9624
H 2.0776 -1.2282 1.6093
H -2.5031 2.1687 0.2945
H -2.0250 1.0686 2.3748
H -1.1833 2.6265 2.4935
H 0.9311 1.6159 1.9436
H 0.1709 0.2169 2.7047

## CS[C@H](CO)[N@]1C[C@@H]1C(=O)[C@]12CC[C@H]1[C@H](C=O)CC[C@@H]2C(=O)O, C16H23NO5S

Rotational constants (GHz): 0.420, 0.167, 0.152

46
C16H23NO5S
C -0.8811 -4.3620 -3.3767
S -2.0978 -3.1887 -2.7444
C -1.0792 -1.8619 -2.0619
C -0.2521 -1.0705 -3.0666
O 0.8533 -1.8102 -3.5534
N -0.1489 -2.4040 -1.0716
C -0.6749 -2.7761 0.2219
C 0.1975 -1.5787 0.1190
C -0.4297 -0.2351 0.3021
O -1.6391 -0.0995 0.3104
C 0.4891 0.9559 0.4694
C 1.7336 1.0947 -0.4515
C 2.5450 1.5681 0.7776
C 1.4983 0.8596 1.6607
C 1.0645 1.3879 3.0122
C 0.2599 0.3462 3.7568
O -0.0035 -0.7520 3.3300
C 0.2288 2.6702 2.9249
C -0.9026 2.5266 1.9123
C -0.3123 2.2646 0.5307
C -1.2888 2.3339 -0.6226
O -1.0389 1.9584 -1.7406
O -2.4441 2.9423 -0.3074
H -0.1868 -4.6491 -2.5911
H -0.3407 -3.9535 -4.2236
H -1.4524 -5.2351 -3.6841
H -1.8269 -1.1941 -1.6230
H 0.0829 -0.1473 -2.5812
H -0.8689 -0.7960 -3.9188
H 1.1884 -2.3028 -2.7963
H -1.7241 -2.5789 0.4011
H -0.2683 -3.6796 0.6528
H 1.2386 -1.6652 0.3923
H 2.0821 0.1267 -0.8083
H 1.6196 1.7662 -1.2979
H 2.5172 2.6516 0.8878
H 3.5753 1.2326 0.8667
H 1.7919 -0.1832 1.7751
H 1.9462 1.5857 3.6341
H -0.1029 0.6605 4.7533
H -0.1704 2.9132 3.9120
H 0.8740 3.5030 2.6362
H -1.5722 1.7087 2.1857
H -1.5001 3.4355 1.8922
H 0.3896 3.0808 0.3216
H -2.9692 2.9503 -1.1178

## C=C[C@]1(C(F)F)CNC[C@@H]1F, C7H10F3N

Rotational constants (GHz): 1.426, 1.048, 0.820

21
C7H10F3N
C -0.2875 -2.6926 0.4062
C -0.2896 -1.4097 0.7662
C 0.0226 -0.2250 -0.1044
C 0.1985 -0.6343 -1.5516
F 0.3045 0.4717 -2.3445
F 1.3479 -1.3366 -1.7198
C 1.2829 0.5464 0.4184
N 0.8261 1.8212 0.9684
C -0.3294 2.1598 0.1441
C -1.0900 0.8559 -0.0349
F -1.8753 0.6575 1.0984
H -0.0571 -3.0258 -0.5949
H -0.5073 -3.4582 1.1355
H -0.5160 -1.1582 1.7943
H -0.6262 -1.2344 -1.9344
H 1.8251 -0.0289 1.1639
H 1.9569 0.7424 -0.4148
H 0.5063 1.6753 1.9185
H 0.0173 2.5125 -0.8273
H -0.9473 2.9266 0.6041
H -1.7622 0.8344 -0.8915

## O=NOc1ccc([N+](=O)[O-])cc1, C6H4N2O4

Rotational constants (GHz): 3.425, 0.427, 0.386

16
C6H4N2O4
O 3.8697 -2.4087 0.2031
N 2.9855 -1.7190 0.4786
O 2.0095 -1.6742 -0.6523
C 0.9698 -0.8236 -0.3650
C -0.3092 -1.2544 -0.7031
C -1.3932 -0.4233 -0.4711
C -1.1688 0.8173 0.1078
N -2.3142 1.6958 0.3652
O -2.0879 2.7922 0.8553
O -3.4247 1.2766 0.0750
C 0.1003 1.2574 0.4481
C 1.1858 0.4295 0.2005
H -0.4379 -2.2320 -1.1427
H -2.3984 -0.7231 -0.7202
H 0.2259 2.2345 0.8862
H 2.1878 0.7549 0.4346